**Bonds broken and formed, computed (isolated molecules, 298.15 K, bond dissociation enthalpies in kcal/mol, machine-learned potential, ±0.5 kcal/mol)**

O=[N+]([O-])N1CCN=N1 + CCl → C + O=[N+]([O-])N1N=NCC1Cl: ΔH -3.1 kcal/mol
  broken: H-C in O=[N+]([O-])N1CCN=N1 95.3, C-Cl in CCl 83.6
  formed: H-C in C 104.7, C-Cl in O=[N+]([O-])N1N=NCC1Cl 77.3

C1CC(C2CN2)C1 + CCl → C + ClC1(C2CCC2)CN1: ΔH -8.9 kcal/mol
  broken: H-C in C1CC(C2CN2)C1 102.7, C-Cl in CCl 83.6
  formed: H-C in C 104.7, C-Cl in ClC1(C2CCC2)CN1 90.5